# Computed reaction thermochemistry (gas phase, 298.15 K, ±1.8 to 5 kJ/mol)

reaction	heat of reaction (kJ/mol)
CC(O)C1CO1 -> CC(=O)C1CO1 (acetyloxirane) + [H][H] (hydrogen)	69
CC(O)C1CO1 + O (water) -> CC(O)C(O)CO	-96
CC(O)C1CO1 -> C=CC1CO1 (vinyloxirane) + O (water)	56
CC(O)C1CO1 + C (methane) -> CC1CO1 (methyloxirane) + CCO (ethanol)	32
CC(O)C1CO1 + C (methane) -> CC (ethane) + OCC1CO1 (hydroxymethyloxirane)	30
CC(O)C1CO1 + ClCl (chlorine) -> CC(O)(Cl)C1CO1 + Cl (hydrogen chloride)	-145
CC(O)C1CO1 -> CC=C1CO1 + O (water)	80
CC(O)C1CO1 + ClCl (chlorine) -> CC(O)C1OC1Cl + Cl (hydrogen chloride)	-127
C(#CCc1ccccc1)Cc1ccccc1 + C (methane) -> CC#CCc1ccccc1 + Cc1ccccc1 (toluene)	11
C(#CCc1ccccc1)Cc1ccccc1 + O[N+](=O)[O-] (nitric acid) -> O=[N+]([O-])c1ccc(CC#CCc2ccccc2)cc1 + O (water)	-127
C(#CCc1ccccc1)Cc1ccccc1 + ClCl (chlorine) -> Clc1ccccc1CC#CCc1ccccc1 + Cl (hydrogen chloride)	-122
C(#CCc1ccccc1)Cc1ccccc1 + ClCl (chlorine) -> ClC(C#CCc1ccccc1)c1ccccc1 + Cl (hydrogen chloride)	-110
C(#CCc1ccccc1)Cc1ccccc1 + [H][H] (hydrogen) -> C(=CCc1ccccc1)Cc1ccccc1	-168
C(#CCc1ccccc1)Cc1ccccc1 + C (methane) -> C#CCc1ccccc1 (propargylbenzene) + CCc1ccccc1 (ethylbenzene)	28
C(#CCc1ccccc1)Cc1ccccc1 + ClCl (chlorine) -> Clc1cccc(CC#CCc2ccccc2)c1 + Cl (hydrogen chloride)	-118
C(#CCc1ccccc1)Cc1ccccc1 + O[N+](=O)[O-] (nitric acid) -> O=[N+]([O-])c1cccc(CC#CCc2ccccc2)c1 + O (water)	-132
C#Cc1cc(C(=O)O)c(Cc2ccccc2)o1 + CN (methylamine) -> C#Cc1cc(C(=O)NC)c(Cc2ccccc2)o1 + O (water)	-26
C#Cc1cc(C(=O)O)c(Cc2ccccc2)o1 + O[N+](=O)[O-] (nitric acid) -> C#Cc1cc(C(=O)O)c(Cc2ccc([N+](=O)[O-])cc2)o1 + O (water)	-129
C#Cc1cc(C(=O)O)c(Cc2ccccc2)o1 + O[N+](=O)[O-] (nitric acid) -> C#Cc1cc(C(=O)O)c(Cc2ccccc2[N+](=O)[O-])o1 + O (water)	-115
C#Cc1cc(C(=O)O)c(Cc2ccccc2)o1 + C (methane) -> C#C (acetylene) + Cc1cc(C(=O)O)c(Cc2ccccc2)o1	20
C#Cc1cc(C(=O)O)c(Cc2ccccc2)o1 -> C#Cc1ccc(Cc2ccccc2)o1 + O=C=O (carbon dioxide)	-13
C#Cc1cc(C(=O)O)c(Cc2ccccc2)o1 + CO (methanol) -> C#Cc1cc(C(=O)OC)c(Cc2ccccc2)o1 + O (water)	-21
C#Cc1cc(C(=O)O)c(Cc2ccccc2)o1 + ClCl (chlorine) -> C#Cc1cc(C(=O)O)c(C(Cl)c2ccccc2)o1 + Cl (hydrogen chloride)	-108
COC(=O)C(=O)NNc1cc(N=CC2CC2(Cl)C(C)=O)ncn1 + ClCl (chlorine) -> COC(=O)C(=O)NNc1ncnc(N=CC2CC2(Cl)C(C)=O)c1Cl + Cl (hydrogen chloride)	-106
COC(=O)C(=O)NNc1cc(N=CC2CC2(Cl)C(C)=O)ncn1 + [H][H] (hydrogen) -> COC(=O)C(=O)NNc1cc(N=CC(C)C(Cl)C(C)=O)ncn1	-137
COC(=O)C(=O)NNc1cc(N=CC2CC2(Cl)C(C)=O)ncn1 + O (water) -> CC(=O)C1(Cl)CC1C=Nc1cc(NN)ncn1 + COC(=O)C(=O)O	25
COC(=O)C(=O)NNc1cc(N=CC2CC2(Cl)C(C)=O)ncn1 + O[N+](=O)[O-] (nitric acid) -> COC(=O)C(=O)NNc1cc(N=CC2CC2(Cl)C(C)=O)nc([N+](=O)[O-])n1 + O (water)	-103
COC(=O)C(=O)NNc1cc(N=CC2CC2(Cl)C(C)=O)ncn1 -> COC(=O)C(=O)NNc1cc(N=CC2=C(C(C)=O)C2)ncn1 + Cl (hydrogen chloride)	167
COC(=O)C(=O)NNc1cc(N=CC2CC2(Cl)C(C)=O)ncn1 + CN (methylamine) -> CN=C(C)C1(Cl)CC1C=Nc1cc(NNC(=O)C(=O)OC)ncn1 + O (water)	9
COC(=O)C(=O)NNc1cc(N=CC2CC2(Cl)C(C)=O)ncn1 + [H][H] (hydrogen) -> COC(=O)C(=O)NNc1cc(N=CC2CC2(Cl)C(C)O)ncn1	-57
COC(=O)C(=O)NNc1cc(N=CC2CC2(Cl)C(C)=O)ncn1 + ClCl (chlorine) -> CC(=O)C1(Cl)CC1C=Nc1cc(NNC(=O)C(=O)OCCl)ncn1 + Cl (hydrogen chloride)	-103
C=CC=C(C(=O)CC#N)[N+](=O)[O-] + C#N (hydrogen cyanide) -> C=CC=C([N+](=O)[O-])C(O)(C#N)CC#N	-31
C=CC=C(C(=O)CC#N)[N+](=O)[O-] + BrBr (bromine) -> N#CCC(=O)C(=CC(Br)CBr)[N+](=O)[O-]	-90
C=CC=C(C(=O)CC#N)[N+](=O)[O-] + BrBr (bromine) -> C=CC(Br)C(Br)(C(=O)CC#N)[N+](=O)[O-]	-57
C=CC=C(C(=O)CC#N)[N+](=O)[O-] + Cl (hydrogen chloride) -> C=CCC(Cl)(C(=O)CC#N)[N+](=O)[O-]	-24
C=CC=C(C(=O)CC#N)[N+](=O)[O-] + O (water) -> C=CC(O)C(C(=O)CC#N)[N+](=O)[O-]	-33
C=CC=C(C(=O)CC#N)[N+](=O)[O-] + CO (methanol) -> C=CC=C([N+](=O)[O-])C(O)(CC#N)OC	-47
C=CC=C(C(=O)CC#N)[N+](=O)[O-] + O (water) -> CC(O)C=C(C(=O)CC#N)[N+](=O)[O-]	-33
C=CC=C(C(=O)CC#N)[N+](=O)[O-] + [H][H] (hydrogen) -> C=CCC(C(=O)CC#N)[N+](=O)[O-]	-107
N#CCC(=O)C=CC[N+](=O)[O-] + ClCl (chlorine) -> N#CCC(=O)C=CC(Cl)[N+](=O)[O-] + Cl (hydrogen chloride)	-96
N#CCC(=O)C=CC[N+](=O)[O-] + [H][H] (hydrogen) -> N#CCC(O)C=CC[N+](=O)[O-]	-70
N#CCC(=O)C=CC[N+](=O)[O-] + [H][H] (hydrogen) -> N#CCC(=O)CCC[N+](=O)[O-]	-137
N#CCC(=O)C=CC[N+](=O)[O-] + O (water) -> N#CCC(O)(O)C=CC[N+](=O)[O-]	-27
N#CCC(=O)C=CC[N+](=O)[O-] + C (methane) -> C=CC(=O)CC#N + CC[N+](=O)[O-]	9
N#CCC(=O)C=CC[N+](=O)[O-] + ClCl (chlorine) -> N#CC(Cl)C(=O)C=CC[N+](=O)[O-] + Cl (hydrogen chloride)	-87
N#CCC(=O)C=CC[N+](=O)[O-] + 3 [H][H] (hydrogen) -> N#CCC(=O)C=CCN + 2 O (water)	-447
N#CCC(=O)C=CC[N+](=O)[O-] + O (water) -> NC(=O)CC(=O)C=CC[N+](=O)[O-]	-87
CC(=O)Oc1cnc(C(C)=O)nc1 + NO (hydroxylamine) -> CC(=O)Oc1cnc(C(C)=NO)nc1 + O (water)	-52
CC(=O)Oc1cnc(C(C)=O)nc1 + ClCl (chlorine) -> CC(=O)Oc1cnc(C(C)=O)nc1Cl + Cl (hydrogen chloride)	-125
CC(=O)Oc1cnc(C(C)=O)nc1 + O (water) -> CC(=O)O (acetic acid) + CC(=O)c1ncc(O)cn1	-11
CC(=O)Oc1cnc(C(C)=O)nc1 + O[N+](=O)[O-] (nitric acid) -> CC(=O)Oc1cnc(C(C)=O)nc1[N+](=O)[O-] + O (water)	-100
CC(=O)Oc1cnc(C(C)=O)nc1 + [H][H] (hydrogen) -> CC(=O)Oc1cnc(C(C)O)nc1	-81
CC(=O)Oc1cnc(C(C)=O)nc1 + ClCl (chlorine) -> CC(=O)Oc1cnc(C(=O)CCl)nc1 + Cl (hydrogen chloride)	-102
CC(=O)Oc1cnc(C(C)=O)nc1 + CO (methanol) -> COC(C)(O)c1ncc(OC(C)=O)cn1	-50
CC(=O)Oc1cnc(C(C)=O)nc1 + ClCl (chlorine) -> CC(=O)c1ncc(OC(=O)CCl)cn1 + Cl (hydrogen chloride)	-91
C#Cc1ccccc1S(C)(=O)=O + C (methane) -> C#C (acetylene) + Cc1ccccc1S(C)(=O)=O	27
C#Cc1ccccc1S(C)(=O)=O + ClCl (chlorine) -> C#Cc1ccc(Cl)cc1S(C)(=O)=O + Cl (hydrogen chloride)	-118
C#Cc1ccccc1S(C)(=O)=O + ClCl (chlorine) -> C#Cc1cccc(Cl)c1S(C)(=O)=O + Cl (hydrogen chloride)	-85
C#Cc1ccccc1S(C)(=O)=O + O[N+](=O)[O-] (nitric acid) -> C#Cc1c([N+](=O)[O-])cccc1S(C)(=O)=O + O (water)	-96
C#Cc1ccccc1S(C)(=O)=O + O[N+](=O)[O-] (nitric acid) -> C#Cc1cccc([N+](=O)[O-])c1S(C)(=O)=O + O (water)	-80
C#Cc1ccccc1S(C)(=O)=O + [H][H] (hydrogen) -> C=Cc1ccccc1S(C)(=O)=O	-176
C#Cc1ccccc1S(C)(=O)=O + ClCl (chlorine) -> C#Cc1ccccc1S(=O)(=O)CCl + Cl (hydrogen chloride)	-97
N#CCC(Br)CCc1ccc(C(F)(F)F)cc1 + O (water) -> NC(=O)CC(Br)CCc1ccc(C(F)(F)F)cc1	-77
N#CCC(Br)CCc1ccc(C(F)(F)F)cc1 + C (methane) -> CCCc1ccc(C(F)(F)F)cc1 + N#CCCBr	29
N#CCC(Br)CCc1ccc(C(F)(F)F)cc1 -> N#CC=CCCc1ccc(C(F)(F)F)cc1 + Br (hydrogen bromide)	67
N#CCC(Br)CCc1ccc(C(F)(F)F)cc1 + O[N+](=O)[O-] (nitric acid) -> N#CCC(Br)CCc1ccc(C(F)(F)F)cc1[N+](=O)[O-] + O (water)	-105
N#CCC(Br)CCc1ccc(C(F)(F)F)cc1 + O[N+](=O)[O-] (nitric acid) -> N#CCC(Br)CCc1ccc(C(F)(F)F)c([N+](=O)[O-])c1 + O (water)	-90
N#CCC(Br)CCc1ccc(C(F)(F)F)cc1 + N (ammonia) -> N#CCC(N)CCc1ccc(C(F)(F)F)cc1 + Br (hydrogen bromide)	13
N#CCC(Br)CCc1ccc(C(F)(F)F)cc1 -> N#CCC=CCc1ccc(C(F)(F)F)cc1 + Br (hydrogen bromide)	76
N#CCC(Br)CCc1ccc(C(F)(F)F)cc1 + ClCl (chlorine) -> N#CCC(Br)CC(Cl)c1ccc(C(F)(F)F)cc1 + Cl (hydrogen chloride)	-117
CCC(=O)Br + ClCl (chlorine) -> CC(Cl)C(=O)Br + Cl (hydrogen chloride)	-103
CCC(=O)Br + C (methane) -> CCC (propane) + O=CBr	51
CCC(=O)Br + Cl (hydrogen chloride) -> CCC(=O)Cl + Br (hydrogen bromide)	4
CCC(=O)Br + ClCl (chlorine) -> O=C(Br)CCCl + Cl (hydrogen chloride)	-110
CSc1cc(C)cc(CO)n1 + O[N+](=O)[O-] (nitric acid) -> CSc1cc(C)c([N+](=O)[O-])c(CO)n1 + O (water)	-109
CSc1cc(C)cc(CO)n1 + O[N+](=O)[O-] (nitric acid) -> CSc1nc(CO)cc(C)c1[N+](=O)[O-] + O (water)	-102
CSc1cc(C)cc(CO)n1 + OO (hydrogen peroxide) -> Cc1cc(CO)nc(S(C)=O)c1 + O (water)	-205
CSc1cc(C)cc(CO)n1 + ClCl (chlorine) -> CSc1cc(C)cc(C(O)Cl)n1 + Cl (hydrogen chloride)	-141
CSc1cc(C)cc(CO)n1 + ClCl (chlorine) -> CSc1cc(CCl)cc(CO)n1 + Cl (hydrogen chloride)	-107
CSc1cc(C)cc(CO)n1 -> CSc1cc(C)cc(C=O)n1 + [H][H] (hydrogen)	72
CSc1cc(C)cc(CO)n1 + ClCl (chlorine) -> CSc1nc(CO)cc(C)c1Cl + Cl (hydrogen chloride)	-121
CSc1cc(C)cc(CO)n1 + ClCl (chlorine) -> CSc1cc(C)c(Cl)c(CO)n1 + Cl (hydrogen chloride)	-124
O=[N+]([O-])c1cnc(C2CC2)cn1 + ClCl (chlorine) -> O=[N+]([O-])c1ncc(C2CC2)nc1Cl + Cl (hydrogen chloride)	-105
O=[N+]([O-])c1cnc(C2CC2)cn1 + [H][H] (hydrogen) -> CCCc1cnc([N+](=O)[O-])cn1	-142
O=[N+]([O-])c1cnc(C2CC2)cn1 + ClCl (chlorine) -> O=[N+]([O-])c1cnc(C2CC2Cl)cn1 + Cl (hydrogen chloride)	-114
O=[N+]([O-])c1cnc(C2CC2)cn1 + ClCl (chlorine) -> O=[N+]([O-])c1cnc(C2(Cl)CC2)cn1 + Cl (hydrogen chloride)	-111
O=[N+]([O-])c1cnc(C2CC2)cn1 + O[N+](=O)[O-] (nitric acid) -> O=[N+]([O-])c1ncc(C2CC2)nc1[N+](=O)[O-] + O (water)	-80
O=[N+]([O-])c1cnc(C2CC2)cn1 + ClCl (chlorine) -> O=[N+]([O-])c1cnc(C2CC2)c(Cl)n1 + Cl (hydrogen chloride)	-119
O=[N+]([O-])c1cnc(C2CC2)cn1 + O[N+](=O)[O-] (nitric acid) -> O=[N+]([O-])c1cnc(C2CC2)c([N+](=O)[O-])n1 + O (water)	-92
O=[N+]([O-])c1cnc(C2CC2)cn1 + [H][H] (hydrogen) -> CC(C)c1cnc([N+](=O)[O-])cn1	-148